Calculated deprotonation enthalpies of O=C(O)c1cc(-c2ccccc2)ccc1C1CC1 (gas phase, 298.15 K, from a machine-learned potential, ±0.03 eV)

| ion formed | atom | deprotonation enthalpy (eV) |
| --- | --- | --- |
| O=C([O-])c1cc(-c2ccccc2)ccc1C1CC1 | O | 14.660 |